Conformers of C[S@](=O)[C@H](O)/C=C\CCO, calculated (isolated molecules, atoms numbered as in the SMILES, hydrogens last, machine-learned potential, ±0.004 eV)

| conformer | shape | relative energy (eV) |
| --- | --- | --- |
| 1 | C1-S2-C4-O5 -75°; S2-C4-O5-H15 -82°; S2-C4-C6-C7 -114°; C6-C7-C8-C9 84°; C7-C8-C9-O10 -74°; hydrogen bond O10-H···O3 1.79 Å | 0.000 |
| 2 | C1-S2-C4-O5 73°; S2-C4-O5-H15 37°; S2-C4-C6-C7 -77°; C6-C7-C8-C9 113°; C7-C8-C9-O10 -60°; hydrogen bond O5-H···O3 2.01 Å | 0.046 |
| 3 | C1-S2-C4-O5 70°; S2-C4-O5-H15 39°; S2-C4-C6-C7 -84°; C6-C7-C8-C9 -99°; C7-C8-C9-O10 64°; hydrogen bond O5-H···O3 2.05 Å | 0.058 |
| 4 | C1-S2-C4-O5 69°; S2-C4-O5-H15 39°; S2-C4-C6-C7 -78°; C6-C7-C8-C9 109°; C7-C8-C9-O10 175°; hydrogen bond O5-H···O3 2.07 Å | 0.109 |
| 5 | C1-S2-C4-O5 70°; S2-C4-O5-H15 38°; S2-C4-C6-C7 -84°; C6-C7-C8-C9 -105°; C7-C8-C9-O10 -178°; hydrogen bond O5-H···O3 2.04 Å | 0.133 |